**Geometry (computed, isolated molecules, Å, at the energy minimum)**

O[C@@H](CO[C@H]1C[C@@H](Nc2ccnnc2)C1)[C@@H]1CCOC1, C14H21N3O3:

41
C14H21N3O3
C -1.921 2.145 1.290
H 0.234 -1.952 2.243
N 5.705 -3.434 -0.053
H -0.884 -3.136 1.516
C 4.517 -3.245 -1.997
C -2.419 3.398 0.583
O -1.047 -0.032 1.196
C -2.925 3.331 -1.789
C 3.296 -3.083 -1.347
C 0.754 -1.115 -0.211
H -4.390 3.825 -0.253
H -1.418 -1.431 -0.261
H -1.101 2.433 1.961
C 3.312 -3.114 0.038
H 0.822 -0.911 -1.277
C 0.936 -2.576 0.284
O -1.519 3.369 -1.573
H -3.250 4.276 -2.235
H 2.389 -2.937 -1.913
C 4.581 -3.296 0.624
N 5.688 -3.413 -1.393
C -1.393 1.068 0.364
H 1.414 -0.446 0.342
H 4.563 -3.233 -3.078
H 2.361 -2.772 1.788
H -1.504 5.090 -0.422
H 4.683 -3.332 1.703
H -0.329 3.833 0.016
C -0.183 -2.333 1.310
N 2.195 -3.008 0.824
H -2.727 4.095 1.361
C -0.639 -1.148 0.455
H -3.965 2.125 -0.274
O -3.000 1.633 2.053
H 0.615 -3.284 -0.481
H -3.127 2.526 -2.492
C -1.350 4.010 -0.319
C -3.569 3.129 -0.408
H -2.163 0.759 -0.351
H -0.522 1.417 -0.195
H -2.720 0.769 2.370

Rotational constants (GHz): 0.744, 0.113, 0.105

O[C@@H](CO[C@H]1C[C@H](Nc2ccnnc2)C1)[C@H]1CCOC1, C14H21N3O3:

41
C14H21N3O3
O 0.027 0.582 0.802
H 0.714 0.900 -2.480
N 2.576 -0.978 -2.299
H -5.636 2.427 1.373
H 3.464 -2.138 0.026
O -4.271 1.449 0.174
H -4.418 2.025 3.331
H -4.243 3.378 0.823
C 2.172 0.582 -0.262
C 5.272 -2.954 -0.806
H 2.554 0.321 0.722
C 0.506 0.289 -1.600
N 6.107 -3.120 -1.826
C -1.346 0.948 0.798
C -4.558 2.403 1.186
H 1.423 -1.435 -0.646
H 0.579 2.184 -0.366
O -1.795 -1.183 1.800
H -0.448 -0.217 -1.726
C 3.735 -1.672 -2.072
H -5.278 -0.117 1.078
C -3.469 0.455 2.131
C -3.804 1.929 2.439
H 2.564 -0.401 -3.122
H -3.802 -0.209 2.928
N 5.783 -2.559 -2.998
C 4.660 -1.876 -3.116
H 4.471 -1.461 -4.099
H -3.795 -0.541 0.196
C 1.729 -0.559 -1.217
H 2.860 1.262 -0.764
C 0.730 1.104 -0.304
H -1.468 0.548 2.880
C 4.079 -2.239 -0.855
H 5.586 -3.424 0.117
H -1.820 0.652 -0.140
C -4.254 0.198 0.846
H -0.869 -1.310 1.574
H -1.443 2.032 0.905
H -2.897 2.511 2.603
C -1.976 0.215 1.966

Rotational constants (GHz): 1.122, 0.106, 0.103

N#C[C@@H]1C(=O)N[C@@H]1c1ccc([N+](=O)[O-])cc1, C10H7N3O3:

23
C10H7N3O3
O -0.174 4.273 1.662
C -0.526 0.281 0.845
H 2.386 2.412 -0.550
N 0.698 3.798 0.952
C -1.683 -1.148 -1.791
C -0.450 1.632 1.147
C 1.491 0.447 -0.463
H -1.188 2.119 1.764
H 2.245 -0.017 -1.085
N -2.393 -0.301 -2.131
H -1.344 -0.308 1.236
H -0.005 -2.969 1.544
C -0.783 -2.191 -1.341
C 0.441 -0.319 0.040
H 1.320 -2.137 -0.659
C -1.301 -3.092 -0.181
C 1.582 1.801 -0.173
O 1.643 4.420 0.491
N -0.302 -2.647 0.637
C 0.606 2.366 0.631
C 0.348 -1.768 -0.334
H -0.421 -2.776 -2.184
O -2.191 -3.877 -0.054

Rotational constants (GHz): 1.364, 0.264, 0.259